# Bond dissociation enthalpies of OB(O)[SiH2]COC(F)(F)F (calculated, isolated molecules, 298.15 K, some bonds left out, from a machine-learned potential, ±0.5 kcal/mol)

bond: radicals formed; bond dissociation enthalpy (kcal/mol)
- B-O: [OH] (hydroxyl radical) + O[B][SiH2]COC(F)(F)F; 147.2
- C-F: OB(O)[SiH2]CO[C](F)F + [F] (fluorine atom); 128.3
- C-H: OB(O)[SiH2][CH]OC(F)(F)F + [H] (hydrogen atom); 95.4
- C-O: [O]C[SiH2]B(O)O + F[C](F)F; 94.5
- C-O: [CH2][SiH2]B(O)O + [O]C(F)(F)F; 94.3
- B-Si: O[B]O + FC(F)(F)OC[SiH2]; 90.2
- Si-H: OB(O)[SiH]COC(F)(F)F + [H] (hydrogen atom); 89.3
- C-Si: OB(O)[SiH2] + [CH2]OC(F)(F)F; 81.8